Calculated conformers (gas phase, atoms numbered as in the SMILES, hydrogens last, from a machine-learned potential, ±0.1 kcal/mol)

**COc1cc2c(cn1)[C@H](NC(C)=O)[C@@H]2N**

conformer,shape,energy above the lowest (kcal/mol)
1,C1-O2-C3-C4 179°; C6-C9-N10-C11 -172°; C9-N10-C11-C12 179°; C9-C14-N15-H27 -50°,0.00
2,C1-O2-C3-C4 179°; C6-C9-N10-C11 68°; C9-N10-C11-C12 180°; C9-C14-N15-H27 -86°,0.45
3,C1-O2-C3-C4 180°; C6-C9-N10-C11 68°; C9-N10-C11-C12 178°; C9-C14-N15-H27 -85°,0.47
4,C1-O2-C3-C4 -180°; C6-C9-N10-C11 158°; C9-N10-C11-C12 171°; C9-C14-N15-H27 -157°,1.71

**CO[C@@H]1C=C[C@H](C(C)=O)C=C1**

conformer,shape,energy above the lowest (kcal/mol)
1,C1-O2-C3-C4 63°; C5-C6-C7-C8 -61°,0.00
2,C1-O2-C3-C4 -71°; C5-C6-C7-C8 -80°,0.42
3,C1-O2-C3-C4 -75°; C5-C6-C7-C8 -173°,2.12

**CO[C@@H]1C=C[C@@H](C(C)=O)C=C1**

conformer,shape,energy above the lowest (kcal/mol)
1,C1-O2-C3-C4 63°; C5-C6-C7-C8 47°,0.00
2,C1-O2-C3-C4 64°; C5-C6-C7-C8 -73°,1.34
3,C1-O2-C3-C4 -158°; C5-C6-C7-C8 -71°,2.26

**O=CC[C@H](C(=O)O)c1ccco1**

conformer,shape,energy above the lowest (kcal/mol)
1,O1-C2-C3-C4 -6°; C2-C3-C4-C5 -66°; C3-C4-C5-O6 -20°; C4-C5-O7-H17 178°; C3-C4-C8-C9 -128°,0.00
2,O1-C2-C3-C4 11°; C2-C3-C4-C5 -159°; C3-C4-C5-O6 6°; C4-C5-O7-H17 -180°; C3-C4-C8-C9 -109°,0.73
3,O1-C2-C3-C4 -2°; C2-C3-C4-C5 -60°; C3-C4-C5-O6 154°; C4-C5-O7-H17 -179°; C3-C4-C8-C9 -127°,1.51
4,O1-C2-C3-C4 -6°; C2-C3-C4-C5 61°; C3-C4-C5-O6 33°; C4-C5-O7-H17 -177°; C3-C4-C8-C9 83°,2.03
5,O1-C2-C3-C4 -10°; C2-C3-C4-C5 55°; C3-C4-C5-O6 -143°; C4-C5-O7-H17 178°; C3-C4-C8-C9 109°,2.09